## Geometry of NC(=O)/C=C/[C@H](C=O)[C@H]1CO1, C7H9NO3 (computed, gas phase, Å, at the energy minimum)

20
C7H9NO3
C 0.5475 2.7183 -0.3475
O 1.4566 -1.7080 0.2809
H 1.7714 4.2932 0.0599
H -0.0890 -1.1663 1.6285
O -0.2561 3.3321 -1.0245
C -2.2505 -1.1644 -0.1684
H 2.3171 2.7902 0.7210
H -2.9470 -0.6625 -0.8631
C 0.4429 1.2566 -0.0803
H 1.1940 0.7818 0.5378
O -2.6591 -1.8563 0.7291
H 0.8672 -3.4543 1.3475
H -1.2538 1.1028 -1.2535
N 1.6139 3.3200 0.2443
H -0.5672 -1.4007 -1.4002
C 0.0782 -1.5336 0.6223
C 0.6378 -2.8698 0.4673
H 0.4296 -3.4282 -0.4369
C -0.5542 0.5609 -0.6247
C -0.7795 -0.9118 -0.4395

Rotational constants (GHz): 1.809, 0.599, 0.477